Computed conformers (gas phase, atoms numbered as in the SMILES, hydrogens last, from a machine-learned potential, ±0.4 kJ/mol):

C1CC[C@@H](O[C@H]2CN[C@H]3CCC[C@@H]32)CNC1:

conformer: shape, energy above the lowest (kJ/mol)
1: C3-C4-O5-C6 -83°; C4-O5-C6-C7 174°, 0.0
2: C3-C4-O5-C6 -82°; C4-O5-C6-C7 171°, 1.8
3: C3-C4-O5-C6 -156°; C4-O5-C6-C7 77°, 2.7
4: C3-C4-O5-C6 -151°; C4-O5-C6-C7 74°, 3.7
5: C3-C4-O5-C6 -99°; C4-O5-C6-C7 -68°, 7.2

C[Si](C)(C)[C@@H]1CN1C=O:

1: C1-Si2-C5-C6 28°; C6-N7-C8-O9 -123°, 0.0
2: C1-Si2-C5-C6 -96°; C6-N7-C8-O9 113°, 0.4
3: C1-Si2-C5-C6 21°; C6-N7-C8-O9 -39°, 1.6
4: C1-Si2-C5-C6 -97°; C6-N7-C8-O9 41°, 3.6

N#Cc1ccc(N(N)C(F)F)[nH]1:

1: C5-C6-N7-N8 152°; C6-N7-N8-H15 -92°; C6-N7-C9-F10 78°, 0.0
2: C5-C6-N7-N8 -7°; C6-N7-N8-H15 75°; C6-N7-C9-F10 55°, 4.7
3: C5-C6-N7-N8 66°; C6-N7-N8-H15 76°; C6-N7-C9-F10 62°, 8.1
4: C5-C6-N7-N8 -165°; C6-N7-N8-H15 -146°; C6-N7-C9-F10 56°, 11.2

OCc1ccc(C(F)(F)F)s1:

1: H12-O1-C2-C3 -56°; O1-C2-C3-C4 127°; C5-C6-C7-F8 112°, 0.0
2: H12-O1-C2-C3 -177°; O1-C2-C3-C4 2°; C5-C6-C7-F8 -1°, 6.2

O=S(=O)(c1nnc[nH]1)[C@@H]1CCc2ccoc21:

1: O1-S2-C4-N5 173°; O1-S2-C9-C10 175°, 0.0
2: O1-S2-C4-N5 175°; O1-S2-C9-C10 62°, 5.5
3: O1-S2-C4-N5 175°; O1-S2-C9-C10 178°, 9.3

C#CCc1cccc(/C=C/C=C)c1:

1: C2-C3-C4-C5 79°; C7-C8-C9-C10 -178°; C9-C10-C11-C12 179°, 0.0
2: C2-C3-C4-C5 99°; C7-C8-C9-C10 2°; C9-C10-C11-C12 -179°, 0.1
3: C2-C3-C4-C5 98°; C7-C8-C9-C10 -171°; C9-C10-C11-C12 -180°, 0.1
4: C2-C3-C4-C5 78°; C7-C8-C9-C10 6°; C9-C10-C11-C12 -180°, 0.2
5: C2-C3-C4-C5 85°; C7-C8-C9-C10 -2°; C9-C10-C11-C12 180°, 0.3